Reaction thermochemistry, computed (gas phase, 298.15 K, from a machine-learned potential, ±3 kJ/mol):

reaction	reaction enthalpy (kJ/mol)	Gibbs energy of reaction (kJ/mol)
ClCC(Br)c1ccccc1 ⇌ ClC=Cc1ccccc1 + hydrogen bromide, Br	63.4	17.0
O=C(OCCl)c1ncon1 + hydrogen chloride, Cl ⇌ COC(=O)c1ncon1 + chlorine, ClCl	113.7	110.8
NCc1onc(C(F)(F)F)c1Cl + hydrogen chloride, Cl ⇌ NCc1cc(C(F)(F)F)no1 + chlorine, ClCl	98.0	95.8
OCc1cc(OCBr)ccc1Cl + hydrogen chloride, Cl ⇌ OCc1cccc(OCBr)c1 + chlorine, ClCl	122.1	118.7
propyne, C#CC + CC1CCC(c2ccc(F)cc2)C1=O ⇌ C#CCC1CCC(c2ccc(F)cc2)C1=O + methane, C	-9.3	-2.6